Electron affinities of radicals (computed, gas phase, 298.15 K, machine-learned potential, ±0.02 eV):

radical           anion              electron affinity (eV)
[NH]C1CSC(Cl)C1   [NH-]C1CSC(Cl)C1   1.472
N#C[C]1CC(Br)CO1  N#C[C-]1CC(Br)CO1  1.464
C=CCN=C[CH]C#N    C=CCN=C[CH-]C#N    2.371
[O]Cc1ccnnc1      [O-]Cc1ccnnc1      2.680